**Acidities of CCCOC(=O)CC1CC1, calculated (isolated molecules, 298.15 K, ±0.5 kcal/mol)**

{"ion_formed": "CCCOC(=O)[CH-]C1CC1", "atom": "C", "deprotonation_enthalpy_kcal_per_mol": 369.5}